Calculated reaction energies (gas phase, 298.15 K, ±0.6 kcal/mol)

reaction: type, reaction enthalpy (kcal/mol), ΔG (kcal/mol), log10 K
- CCNC(=S)NCF + ClCl → FCNC(=S)NCCCl + Cl: chlorination of a saturated carbon, -29.1, -28.3, 20.7
- CCNC(=S)NCF + C → CC + CNC(=S)NCF: exchange of groups with methane, 4.6, 3.5, -2.6
- CCNC(=S)NCF + ClCl → CCNC(=S)NC(F)Cl + Cl: chlorination of a saturated carbon, -28.0, -27.8, 20.4
- CN(C)NC(=S)NCF + ClCl → CN(CCl)NC(=S)NCF + Cl: chlorination of a saturated carbon, -31.6, -30.9, 22.7
- CN(C)NC(=S)NCF + ClCl → CN(C)NC(=S)NC(F)Cl + Cl: chlorination of a saturated carbon, -29.5, -29.1, 21.3
- CN(C)NC(=S)NN + ClCl → CN(CCl)NC(=S)NN + Cl: chlorination of a saturated carbon, -31.9, -31.1, 22.8
- CN(C)NC(=S)Nc1ccncc1 + ClCl → CN(CCl)NC(=S)Nc1ccncc1 + Cl: chlorination of a saturated carbon, -31.2, -30.4, 22.3
- CN(C)NC(=S)Nc1ccncc1 + ClCl → CN(C)NC(=S)Nc1ccnc(Cl)c1 + Cl: chlorination of the aromatic ring, -30.8, -30.5, 22.3
- CN(C)NC(=S)Nc1ccncc1 + O[N+](=O)[O-] → CN(C)NC(=S)Nc1ccncc1[N+](=O)[O-] + O: nitration of the aromatic ring with nitric acid, -28.8, -27.1, 19.8
- CN(C)NC(=S)Nc1ccncc1 + O[N+](=O)[O-] → CN(C)NC(=S)Nc1ccnc([N+](=O)[O-])c1 + O: nitration of the aromatic ring with nitric acid, -29.5, -28.2, 20.7
- CN(C)NC(=S)Nc1ccncc1 + ClCl → CN(C)NC(=S)Nc1ccncc1Cl + Cl: chlorination of the aromatic ring, -29.7, -29.2, 21.4